## Calculated proton affinities of C#CC1C=C1S(C)(=O)=O (gas phase, 298.15 K, machine-learned potential, ±2 kJ/mol)

| ion formed | atom | proton affinity (kJ/mol) |
| --- | --- | --- |
| C#CC1C=C1S(C)(=O)=[OH+] | O | 802 |